**Reaction energies, computed (gas phase, 298.15 K, machine-learned potential, ±0.6 kcal/mol)**

reaction: reaction enthalpy (kcal/mol); ΔG (kcal/mol)
NCN1CC(Cl)CC1=O ⇌ NCN1CC=CC1=O + Cl: 11.5; 0.8
NCN1CC(Cl)CC1=O + ClCl ⇌ NCN1C(=O)CC(Cl)C1Cl + Cl: -33.6; -32.7
NCN1CC(Cl)CC1=O + O ⇌ NCN1CC(O)CC1=O + Cl: 3.9; 4.5
NCN1CC(Cl)CC1=O ⇌ NCN1C=CCC1=O + Cl: 11.7; 1.0
NCN1CC(Cl)CC1=O + ClCl ⇌ NCN1CC(Cl)C(Cl)C1=O + Cl: -26.5; -25.9
NCN1CCCC1=O + ClCl ⇌ NC(Cl)N1CCCC1=O + Cl: -34.0; -32.8
NCN1CCCC1=O + ClCl ⇌ NCN1CCC(Cl)C1=O + Cl: -27.8; -27.2
NN1CC(C(=O)O)CC1=O + ClCl ⇌ NN1CC(C(=O)O)C(Cl)C1=O + Cl: -25.7; -25.4
NN1CC(C(=O)O)CC1=O + C ⇌ CC1CC(=O)N(N)C1 + O=CO: 7.7; 5.8
NN1CC(C(=O)O)CC1=O + CN ⇌ CNC(=O)C1CC(=O)N(N)C1 + O: -7.2; -6.8
NN1CC(C(=O)O)CC1=O + ClCl ⇌ NN1CC(Cl)(C(=O)O)CC1=O + Cl: -26.0; -25.4
NN1CC(C(=O)O)CC1=O ⇌ NN1CCCC1=O + O=C=O: -6.9; -17.4
NN1CC(C(=O)O)CC1=O + CO ⇌ COC(=O)C1CC(=O)N(N)C1 + O: -5.2; -4.0
NN1CC(C(F)(F)F)CC1=O + C ⇌ CC1CC(=O)N(N)C1 + FC(F)F: 7.7; 6.1
NN1CC(C(F)(F)F)CC1=O + ClCl ⇌ NN1CC(C(F)(F)F)C(Cl)C1=O + Cl: -24.7; -24.2
NN1CC(C(F)(F)F)CC1=O + ClCl ⇌ NN1C(=O)CC(C(F)(F)F)C1Cl + Cl: -31.0; -30.5